Computed conformers (isolated molecules, atoms numbered as in the SMILES, hydrogens last, ±0.1 kcal/mol):

**CC(=O)c1nnncc1C(=O)O**

conformer	shape	relative energy (kcal/mol)
1	C1-C2-C4-N5 -14°; C8-C9-C10-O11 12°; C9-C10-O12-H17 -4°; hydrogen bond O12-H···O3 1.60 Å	0.00
2	C1-C2-C4-N5 -22°; C8-C9-C10-O11 -55°; C9-C10-O12-H17 179°	0.60
3	C1-C2-C4-N5 -29°; C8-C9-C10-O11 120°; C9-C10-O12-H17 178°	1.02
4	C1-C2-C4-N5 38°; C8-C9-C10-O11 -130°; C9-C10-O12-H17 -178°	1.04

17
CC(=O)c1nnncc1C(=O)O conformer 1, 0.00 kcal/mol
C 2.331 -0.564 -1.227
C 1.094 -0.859 -0.443
O 0.794 -2.001 -0.144
C 0.241 0.310 -0.008
N 0.900 1.475 -0.151
N 0.366 2.618 0.199
N -0.866 2.670 0.687
C -1.557 1.543 0.817
C -1.060 0.280 0.493
C -2.056 -0.853 0.717
O -3.206 -0.565 0.921
O -1.633 -2.099 0.706
H 2.785 -1.505 -1.517
H 2.090 0.040 -2.099
H 3.018 0.027 -0.624
H -2.563 1.635 1.198
H -0.677 -2.151 0.474

17
CC(=O)c1nnncc1C(=O)O conformer 2, 0.60 kcal/mol
C 1.569 -0.959 -1.992
C 1.147 -0.056 -0.876
O 1.891 0.705 -0.299
C -0.304 -0.077 -0.467
N -1.173 -0.531 -1.373
N -2.473 -0.493 -1.137
N -2.948 0.025 -0.019
C -2.104 0.476 0.911
C -0.731 0.422 0.756
C 0.155 0.902 1.859
O 0.068 1.997 2.339
O 0.972 -0.064 2.296
H 0.994 -0.729 -2.887
H 2.631 -0.831 -2.170
H 1.345 -1.993 -1.734
H -2.557 0.883 1.805
H 1.521 0.325 2.989

17
CC(=O)c1nnncc1C(=O)O conformer 3, 1.02 kcal/mol
C 0.198 1.095 -2.546
C 0.034 1.071 -1.061
O 0.145 2.040 -0.344
C -0.335 -0.243 -0.415
N -1.037 -1.099 -1.156
N -1.507 -2.218 -0.625
N -1.320 -2.499 0.649
C -0.600 -1.670 1.412
C -0.043 -0.508 0.917
C 0.886 0.323 1.738
O 2.018 0.561 1.422
O 0.324 0.683 2.900
H 1.011 0.427 -2.833
H 0.413 2.109 -2.866
H -0.704 0.716 -3.021
H -0.471 -1.973 2.441
H 0.990 1.186 3.388

17
CC(=O)c1nnncc1C(=O)O conformer 4, 1.04 kcal/mol
C 1.904 -1.990 0.163
C 1.344 -0.681 -0.289
O 1.724 -0.068 -1.260
C 0.253 -0.062 0.553
N 0.382 -0.193 1.873
N -0.453 0.429 2.694
N -1.411 1.206 2.234
C -1.580 1.338 0.913
C -0.774 0.692 -0.001
C -1.062 0.715 -1.464
O -1.090 -0.266 -2.152
O -1.358 1.953 -1.888
H 1.111 -2.738 0.171
H 2.268 -1.899 1.185
H 2.699 -2.294 -0.509
H -2.399 1.974 0.606
H -1.559 1.884 -2.831

**Cc1nccn1C(=O)[C@@H]1CCNCO1**

conformer	shape	relative energy (kcal/mol)
1	C5-N6-C7-O8 -176°; N6-C7-C9-C10 -177°; C7 on C9 equatorial	0.00
2	C5-N6-C7-O8 -174°; N6-C7-C9-C10 177°; C7 on C9 axial	0.18
3	C5-N6-C7-O8 175°; N6-C7-C9-C10 80°; C7 on C9 equatorial	0.88
4	C5-N6-C7-O8 177°; N6-C7-C9-C10 -79°; C7 on C9 equatorial	1.93
5	C5-N6-C7-O8 173°; N6-C7-C9-C10 -72°; C7 on C9 axial	2.09

**O[C@@H](c1cnc2c(c1)CSCC2)c1cnc2cccnc2c1**

conformer	shape	relative energy (kcal/mol)
1	H23-O1-C2-C3 51°; O1-C2-C3-C4 -120°; O1-C2-C13-C14 172°	0.00
2	H23-O1-C2-C3 48°; O1-C2-C3-C4 57°; O1-C2-C13-C14 170°	0.15
3	H23-O1-C2-C3 50°; O1-C2-C3-C4 -112°; O1-C2-C13-C14 -6°	0.29
4	H23-O1-C2-C3 -176°; O1-C2-C3-C4 -173°; O1-C2-C13-C14 -58°	0.36
5	H23-O1-C2-C3 -176°; O1-C2-C3-C4 -166°; O1-C2-C13-C14 -55°	0.41

**CCCCCCCCC**

conformer	shape	relative energy (kcal/mol)
1	C1-C2-C3-C4 180°; C2-C3-C4-C5 -180°; C3-C4-C5-C6 180°; C4-C5-C6-C7 -176°; C5-C6-C7-C8 -65°	0.00
2	C1-C2-C3-C4 -180°; C2-C3-C4-C5 -175°; C3-C4-C5-C6 -59°; C4-C5-C6-C7 -59°; C5-C6-C7-C8 -175°	0.23
3	C1-C2-C3-C4 -176°; C2-C3-C4-C5 -65°; C3-C4-C5-C6 -172°; C4-C5-C6-C7 -65°; C5-C6-C7-C8 -175°	0.53
4	C1-C2-C3-C4 64°; C2-C3-C4-C5 176°; C3-C4-C5-C6 176°; C4-C5-C6-C7 65°; C5-C6-C7-C8 176°	0.55
5	C1-C2-C3-C4 64°; C2-C3-C4-C5 177°; C3-C4-C5-C6 180°; C4-C5-C6-C7 -180°; C5-C6-C7-C8 176°	0.59

**C=CC[C@@H]1C[C@@H]1/C=C\c1ccccc1**

conformer	shape	relative energy (kcal/mol)
1	C1-C2-C3-C4 116°; C2-C3-C4-C5 150°; C5-C6-C7-C8 166°; C7-C8-C9-C10 -145°	0.00
2	C1-C2-C3-C4 -115°; C2-C3-C4-C5 158°; C5-C6-C7-C8 165°; C7-C8-C9-C10 39°	0.56
3	C1-C2-C3-C4 -5°; C2-C3-C4-C5 151°; C5-C6-C7-C8 130°; C7-C8-C9-C10 142°	0.76
4	C1-C2-C3-C4 5°; C2-C3-C4-C5 -86°; C5-C6-C7-C8 170°; C7-C8-C9-C10 -147°	0.78
5	C1-C2-C3-C4 120°; C2-C3-C4-C5 -88°; C5-C6-C7-C8 169°; C7-C8-C9-C10 35°	1.02

**O=C(CS)NCC(F)(F)F**

conformer	shape	relative energy (kcal/mol)
1	O1-C2-C3-S4 -165°; C2-C3-S4-H13 71°; O1-C2-N5-C6 2°; C2-N5-C6-C7 110°; N5-C6-C7-F8 59°	0.00
2	O1-C2-C3-S4 165°; C2-C3-S4-H13 -73°; O1-C2-N5-C6 3°; C2-N5-C6-C7 108°; N5-C6-C7-F8 59°	0.17
3	O1-C2-C3-S4 -84°; C2-C3-S4-H13 57°; O1-C2-N5-C6 3°; C2-N5-C6-C7 -115°; N5-C6-C7-F8 -178°	1.73
4	O1-C2-C3-S4 88°; C2-C3-S4-H13 71°; O1-C2-N5-C6 2°; C2-N5-C6-C7 108°; N5-C6-C7-F8 60°	3.28

16
O=C(CS)NCC(F)(F)F conformer 1, 0.00 kcal/mol
O 1.483 -0.355 1.449
C 0.725 -0.792 0.605
C 1.026 -2.124 -0.065
S 0.131 -2.529 -1.584
N -0.429 -0.179 0.239
C -0.814 1.080 0.807
C -0.711 2.195 -0.207
F -1.491 1.953 -1.272
F 0.532 2.355 -0.657
F -1.109 3.352 0.328
H 2.099 -2.174 -0.223
H 0.767 -2.908 0.645
H 0.743 -1.635 -2.368
H -0.974 -0.598 -0.497
H -1.840 1.058 1.168
H -0.140 1.300 1.631

16
O=C(CS)NCC(F)(F)F conformer 2, 0.17 kcal/mol
O 0.134 -0.953 1.820
C 0.567 -0.164 1.003
C 1.581 0.885 1.431
S 2.506 1.749 0.138
N 0.178 -0.137 -0.296
C -0.839 -1.022 -0.785
C -2.125 -0.283 -1.070
F -1.935 0.687 -1.977
F -3.044 -1.118 -1.561
F -2.629 0.289 0.021
H 2.255 0.419 2.143
H 1.032 1.660 1.965
H 3.292 0.722 -0.202
H 0.594 0.550 -0.902
H -0.530 -1.514 -1.706
H -1.036 -1.769 -0.020

16
O=C(CS)NCC(F)(F)F conformer 3, 1.73 kcal/mol
O -0.902 1.176 1.149
C 0.041 0.959 0.415
C 1.175 1.945 0.267
S 0.750 3.211 -0.962
N 0.144 -0.163 -0.353
C -0.905 -1.141 -0.389
C -0.443 -2.460 0.184
F -1.414 -3.373 0.099
F -0.085 -2.357 1.462
F 0.617 -2.934 -0.490
H 2.089 1.475 -0.092
H 1.363 2.405 1.232
H -0.369 3.608 -0.346
H 0.918 -0.253 -0.986
H -1.730 -0.772 0.215
H -1.250 -1.326 -1.406

16
O=C(CS)NCC(F)(F)F conformer 4, 3.28 kcal/mol
O -1.245 -1.454 0.611
C -0.993 -0.546 -0.151
C -1.822 -0.261 -1.384
S -3.203 0.859 -1.023
N 0.041 0.327 0.049
C 0.923 0.188 1.173
C 2.289 -0.297 0.747
F 2.854 0.560 -0.119
F 3.101 -0.397 1.800
F 2.239 -1.485 0.149
H -1.225 0.132 -2.204
H -2.281 -1.195 -1.695
H -2.468 1.963 -0.850
H 0.242 1.022 -0.647
H 1.057 1.133 1.698
H 0.491 -0.547 1.847